Conformers (computed, gas phase, atoms numbered as in the SMILES, hydrogens last, from a machine-learned potential, ±0.1 kcal/mol):

N=C(CCl)OCc1ccco1

| conformer | shape | energy above the lowest (kcal/mol) |
| --- | --- | --- |
| 1 | N1-C2-C3-Cl4 0°; N1-C2-O5-C6 -1°; C2-O5-C6-C7 -179°; O5-C6-C7-C8 -107° | 0.00 |
| 2 | N1-C2-C3-Cl4 0°; N1-C2-O5-C6 1°; C2-O5-C6-C7 -180°; O5-C6-C7-C8 10° | 1.23 |
| 3 | N1-C2-C3-Cl4 -112°; N1-C2-O5-C6 8°; C2-O5-C6-C7 -81°; O5-C6-C7-C8 -85° | 4.15 |
| 4 | N1-C2-C3-Cl4 112°; N1-C2-O5-C6 -3°; C2-O5-C6-C7 -72°; O5-C6-C7-C8 -73° | 4.32 |
| 5 | N1-C2-C3-Cl4 -111°; N1-C2-O5-C6 3°; C2-O5-C6-C7 180°; O5-C6-C7-C8 -103° | 4.50 |

19
N=C(CCl)OCc1ccco1 conformer 1, 0.00 kcal/mol
N 1.329 -2.572 -0.200
C 1.158 -1.582 -0.963
C 1.617 -1.368 -2.385
Cl 2.522 -2.747 -3.025
O 0.487 -0.480 -0.582
C -0.047 -0.528 0.753
C -0.771 0.732 1.004
C -0.487 1.825 1.756
C -1.589 2.723 1.595
C -2.453 2.102 0.756
O -1.976 0.886 0.387
H 1.858 -3.292 -0.682
H 0.754 -1.204 -3.023
H 2.259 -0.493 -2.429
H 0.769 -0.644 1.464
H -0.702 -1.394 0.836
H 0.399 1.970 2.350
H -1.720 3.692 2.042
H -3.407 2.375 0.346

19
N=C(CCl)OCc1ccco1 conformer 2, 1.23 kcal/mol
N -0.038 1.542 -2.464
C -0.894 0.984 -1.724
C -2.394 0.915 -1.860
Cl -2.989 1.771 -3.289
O -0.556 0.317 -0.604
C 0.840 0.300 -0.310
C 1.000 -0.475 0.946
C 0.174 -1.250 1.688
C 0.966 -1.733 2.783
C 2.203 -1.212 2.613
O 2.244 -0.436 1.493
H -0.501 1.989 -3.250
H -2.705 -0.123 -1.934
H -2.856 1.359 -0.984
H 1.210 1.319 -0.196
H 1.383 -0.156 -1.139
H -0.860 -1.451 1.480
H 0.653 -2.379 3.584
H 3.120 -1.282 3.167

19
N=C(CCl)OCc1ccco1 conformer 3, 4.15 kcal/mol
N 1.946 0.915 0.376
C 1.008 1.059 1.213
C 0.960 2.274 2.087
Cl 1.254 1.835 3.791
O -0.050 0.253 1.475
C -0.082 -1.037 0.856
C -0.567 -1.024 -0.546
C -1.808 -1.067 -1.092
C -1.630 -1.001 -2.510
C -0.294 -0.929 -2.716
O 0.374 -0.944 -1.533
H 1.849 0.082 -0.197
H -0.019 2.740 2.045
H 1.737 2.962 1.781
H 0.905 -1.497 0.914
H -0.772 -1.609 1.469
H -2.734 -1.133 -0.549
H -2.392 -1.011 -3.269
H 0.316 -0.867 -3.597

19
N=C(CCl)OCc1ccco1 conformer 4, 4.32 kcal/mol
N -1.353 1.551 0.612
C -0.995 1.472 -0.599
C -0.761 2.716 -1.398
Cl 0.971 2.892 -1.788
O -0.782 0.377 -1.368
C -0.923 -0.908 -0.756
C 0.168 -1.239 0.195
C 1.468 -1.587 0.026
C 2.018 -1.742 1.337
C 1.007 -1.482 2.201
O -0.131 -1.173 1.526
H -1.462 0.647 1.062
H -1.060 3.576 -0.813
H -1.296 2.676 -2.342
H -1.890 -0.985 -0.254
H -0.910 -1.597 -1.595
H 1.973 -1.707 -0.916
H 3.025 -2.012 1.599
H 0.934 -1.475 3.272

N=C(CF)OCCC(=O)O

| conformer | shape | energy above the lowest (kcal/mol) |
| --- | --- | --- |
| 1 | N1-C2-C3-F4 -2°; N1-C2-O5-C6 -4°; C2-O5-C6-C7 -176°; O5-C6-C7-C8 68°; C6-C7-C8-O9 21° | 0.00 |
| 2 | N1-C2-C3-F4 1°; N1-C2-O5-C6 1°; C2-O5-C6-C7 -81°; O5-C6-C7-C8 -67°; C6-C7-C8-O9 -22° | 0.02 |
| 3 | N1-C2-C3-F4 2°; N1-C2-O5-C6 3°; C2-O5-C6-C7 -74°; O5-C6-C7-C8 133°; C6-C7-C8-O9 121°; hydrogen bond O10-H···N1 1.82 Å | 0.14 |
| 4 | N1-C2-C3-F4 4°; N1-C2-O5-C6 5°; C2-O5-C6-C7 79°; O5-C6-C7-C8 53°; C6-C7-C8-O9 -111° | 0.28 |
| 5 | N1-C2-C3-F4 0°; N1-C2-O5-C6 0°; C2-O5-C6-C7 -180°; O5-C6-C7-C8 180°; C6-C7-C8-O9 1° | 0.61 |

18
N=C(CF)OCCC(=O)O conformer 1, 0.00 kcal/mol
N 0.595 2.447 -0.365
C -0.047 1.686 0.412
C -1.081 2.074 1.433
F -1.228 3.442 1.451
O 0.113 0.353 0.431
C 1.009 -0.169 -0.556
C 0.971 -1.668 -0.417
C -0.355 -2.242 -0.839
O -1.156 -1.703 -1.554
O -0.539 -3.480 -0.338
H 0.309 3.408 -0.203
H -0.774 1.740 2.422
H -2.038 1.620 1.178
H 2.009 0.223 -0.378
H 0.679 0.151 -1.542
H 1.733 -2.115 -1.058
H 1.190 -1.978 0.603
H -1.388 -3.787 -0.681

18
N=C(CF)OCCC(=O)O conformer 2, 0.02 kcal/mol
N 1.463 0.315 -1.470
C 0.334 -0.251 -1.479
C -0.082 -1.448 -2.289
F 0.977 -1.887 -3.052
O -0.707 0.152 -0.734
C -0.491 1.308 0.086
C 0.235 0.941 1.360
C -0.611 0.089 2.266
O -1.811 0.016 2.242
O 0.141 -0.584 3.159
H 2.082 -0.160 -2.120
H -0.905 -1.181 -2.950
H -0.397 -2.253 -1.628
H -1.486 1.680 0.305
H 0.081 2.042 -0.476
H 1.176 0.441 1.145
H 0.479 1.851 1.913
H -0.476 -1.070 3.721

18
N=C(CF)OCCC(=O)O conformer 3, 0.14 kcal/mol
N 0.908 -1.074 -0.245
C 1.241 -0.079 0.467
C 2.644 0.335 0.813
F 3.539 -0.515 0.208
O 0.368 0.759 1.023
C -1.023 0.445 0.821
C -1.491 0.744 -0.607
C -2.292 -0.396 -1.212
O -3.421 -0.269 -1.603
O -1.649 -1.566 -1.282
H 1.737 -1.572 -0.553
H 2.787 0.291 1.892
H 2.826 1.350 0.465
H -1.539 1.071 1.540
H -1.175 -0.600 1.084
H -2.108 1.636 -0.640
H -0.617 0.910 -1.237
H -0.735 -1.469 -0.934

18
N=C(CF)OCCC(=O)O conformer 4, 0.28 kcal/mol
N 1.417 0.544 1.506
C 1.262 0.734 0.268
C 1.587 1.974 -0.518
F 2.194 2.899 0.302
O 0.747 -0.188 -0.565
C 0.267 -1.392 0.044
C -1.102 -1.166 0.666
C -2.049 -0.574 -0.339
O -2.495 0.542 -0.311
O -2.338 -1.449 -1.327
H 1.830 1.372 1.924
H 0.669 2.404 -0.916
H 2.262 1.732 -1.338
H 0.973 -1.725 0.801
H 0.212 -2.110 -0.768
H -1.027 -0.488 1.510
H -1.492 -2.127 1.002
H -2.919 -0.982 -1.940